Conformers (calculated, gas phase, atoms numbered as in the SMILES, hydrogens last, from a machine-learned potential, ±0.1 kcal/mol)

CCCCc1cccc(O)c1

conformer: shape | energy above the lowest (kcal/mol)
1: C1-C2-C3-C4 -179°; C2-C3-C4-C5 -63°; C3-C4-C5-C6 105°; C8-C9-O10-H24 2° | 0.00
2: C1-C2-C3-C4 -179°; C2-C3-C4-C5 -64°; C3-C4-C5-C6 -73°; C8-C9-O10-H24 0° | 0.01
3: C1-C2-C3-C4 179°; C2-C3-C4-C5 64°; C3-C4-C5-C6 -105°; C8-C9-O10-H24 -179° | 0.03
4: C1-C2-C3-C4 -179°; C2-C3-C4-C5 -179°; C3-C4-C5-C6 -80°; C8-C9-O10-H24 -1° | 0.05
5: C1-C2-C3-C4 180°; C2-C3-C4-C5 180°; C3-C4-C5-C6 -89°; C8-C9-O10-H24 179° | 0.07

CCCc1cccc(-c2ccccc2)c1

1: C1-C2-C3-C4 -64°; C2-C3-C4-C5 -78°; C7-C8-C9-C10 141° | 0.00
2: C1-C2-C3-C4 -179°; C2-C3-C4-C5 86°; C7-C8-C9-C10 -39° | 0.04
3: C1-C2-C3-C4 179°; C2-C3-C4-C5 92°; C7-C8-C9-C10 -39° | 0.05
4: C1-C2-C3-C4 180°; C2-C3-C4-C5 -85°; C7-C8-C9-C10 -39° | 0.07